Computed conformers (gas phase, atoms numbered as in the SMILES, hydrogens last, ±0.1 kcal/mol)

CCOc1cccc(CC[C@H]2C[C@@H]3COCC[C@@]3(CNO)CN2)c1:

conformer,shape,relative energy (kcal/mol)
1,C1-C2-O3-C4 -180°; C2-O3-C4-C5 1°; C7-C8-C9-C10 -60°; C8-C9-C10-C11 -52°; C9-C10-C11-C12 -175°; hydrogen bond O21-H···N23 1.83 Å,0.00
2,C1-C2-O3-C4 -179°; C2-O3-C4-C5 179°; C7-C8-C9-C10 -98°; C8-C9-C10-C11 177°; C9-C10-C11-C12 66°; hydrogen bond O21-H···N23 1.84 Å,1.00
3,C1-C2-O3-C4 -78°; C2-O3-C4-C5 177°; C7-C8-C9-C10 -99°; C8-C9-C10-C11 -179°; C9-C10-C11-C12 66°; hydrogen bond O21-H···N23 1.84 Å,2.01
4,C1-C2-O3-C4 179°; C2-O3-C4-C5 0°; C7-C8-C9-C10 -91°; C8-C9-C10-C11 -177°; C9-C10-C11-C12 -179°; hydrogen bond N20-H···N23 2.21 Å,2.51
5,C1-C2-O3-C4 179°; C2-O3-C4-C5 2°; C7-C8-C9-C10 -116°; C8-C9-C10-C11 67°; C9-C10-C11-C12 167°; hydrogen bond O21-H···O15 1.90 Å,2.81

COc1ccc(CCCCC(C)=O)cc1:

conformer,shape,relative energy (kcal/mol)
1,C1-O2-C3-C4 0°; C5-C6-C7-C8 -107°; C6-C7-C8-C9 62°; C7-C8-C9-C10 180°; C8-C9-C10-C11 -71°,0.00
2,C1-O2-C3-C4 180°; C5-C6-C7-C8 80°; C6-C7-C8-C9 180°; C7-C8-C9-C10 178°; C8-C9-C10-C11 -72°,0.19
3,C1-O2-C3-C4 1°; C5-C6-C7-C8 105°; C6-C7-C8-C9 179°; C7-C8-C9-C10 -175°; C8-C9-C10-C11 71°,0.19
4,C1-O2-C3-C4 179°; C5-C6-C7-C8 88°; C6-C7-C8-C9 -180°; C7-C8-C9-C10 -180°; C8-C9-C10-C11 180°,0.45

CN(C)c1nc(Br)nnc1OC(=O)c1cc(NN)c(NN)cc1O:

conformer,shape,relative energy (kcal/mol)
1,C1-N2-C4-N5 7°; N9-C10-O11-C12 -106°; C10-O11-C12-O13 -1°; O11-C12-C14-C15 -2°; C15-C16-N17-N18 -3°; hydrogen bond O24-H···O13 1.77 Å,0.00
2,C1-N2-C4-N5 8°; N9-C10-O11-C12 -107°; C10-O11-C12-O13 -4°; O11-C12-C14-C15 -3°; C15-C16-N17-N18 123°; hydrogen bond O24-H···O13 1.77 Å,0.05
3,C1-N2-C4-N5 -164°; N9-C10-O11-C12 -107°; C10-O11-C12-O13 -5°; O11-C12-C14-C15 -5°; C15-C16-N17-N18 -10°; hydrogen bond O24-H···O13 1.77 Å,0.42
4,C1-N2-C4-N5 8°; N9-C10-O11-C12 -106°; C10-O11-C12-O13 -1°; O11-C12-C14-C15 -2°; C15-C16-N17-N18 -2°; hydrogen bond O24-H···O13 1.77 Å,1.10
5,C1-N2-C4-N5 -7°; N9-C10-O11-C12 105°; C10-O11-C12-O13 4°; O11-C12-C14-C15 4°; C15-C16-N17-N18 109°; hydrogen bond O24-H···O13 1.77 Å,3.80

C=C[C@@H](C[C@@H](C=C)C(C)C)c1ccc(Cl)cc1:

conformer,shape,relative energy (kcal/mol)
1,C1-C2-C3-C4 -2°; C2-C3-C4-C5 -176°; C3-C4-C5-C6 65°; C4-C5-C6-C7 -126°; C4-C5-C8-C9 -66°,0.00
2,C1-C2-C3-C4 -130°; C2-C3-C4-C5 -174°; C3-C4-C5-C6 65°; C4-C5-C6-C7 -121°; C4-C5-C8-C9 169°,0.07
3,C1-C2-C3-C4 -3°; C2-C3-C4-C5 -177°; C3-C4-C5-C6 60°; C4-C5-C6-C7 -120°; C4-C5-C8-C9 179°,0.15
4,C1-C2-C3-C4 -130°; C2-C3-C4-C5 -172°; C3-C4-C5-C6 66°; C4-C5-C6-C7 -121°; C4-C5-C8-C9 -54°,0.51
5,C1-C2-C3-C4 121°; C2-C3-C4-C5 -61°; C3-C4-C5-C6 178°; C4-C5-C6-C7 -118°; C4-C5-C8-C9 -58°,1.58

CC(=O)O[C@H]1CCC[C@H](C=O)C1:

conformer,shape,relative energy (kcal/mol)
1,C1-C2-O4-C5 -180°; C2-O4-C5-C6 82°; C8-C9-C10-O11 -122°; O4 on C5 axial; C10 on C9 equatorial,0.00
2,C1-C2-O4-C5 -180°; C2-O4-C5-C6 159°; C8-C9-C10-O11 9°; O4 on C5 equatorial; C10 on C9 axial,0.29
3,C1-C2-O4-C5 180°; C2-O4-C5-C6 155°; C8-C9-C10-O11 -122°; O4 on C5 axial; C10 on C9 equatorial,0.32
4,C1-C2-O4-C5 180°; C2-O4-C5-C6 80°; C8-C9-C10-O11 -131°; O4 on C5 equatorial; C10 on C9 axial,0.59
5,C1-C2-O4-C5 -180°; C2-O4-C5-C6 158°; C8-C9-C10-O11 -124°; O4 on C5 equatorial; C10 on C9 axial,1.64

COC(CCC#N)(OC)OC:

conformer,shape,relative energy (kcal/mol)
1,C1-O2-C3-C4 -58°; O2-C3-C4-C5 -172°; C3-C4-C5-C6 178°; O2-C3-O8-C9 61°; O2-C3-O10-C11 55°,0.00
2,C1-O2-C3-C4 61°; O2-C3-C4-C5 57°; C3-C4-C5-C6 180°; O2-C3-O8-C9 179°; O2-C3-O10-C11 -57°,0.38
3,C1-O2-C3-C4 175°; O2-C3-C4-C5 -68°; C3-C4-C5-C6 -80°; O2-C3-O8-C9 -60°; O2-C3-O10-C11 -168°,0.42
4,C1-O2-C3-C4 60°; O2-C3-C4-C5 56°; C3-C4-C5-C6 81°; O2-C3-O8-C9 -55°; O2-C3-O10-C11 173°,1.27
5,C1-O2-C3-C4 171°; O2-C3-C4-C5 176°; C3-C4-C5-C6 -178°; O2-C3-O8-C9 -55°; O2-C3-O10-C11 -104°,1.45